## Conformers (calculated, gas phase, atoms numbered as in the SMILES, hydrogens last, ±0.004 eV)

### CC(=O)Nc1ccc(C[C@@H]2C[C@@H]3NC[C@H](C(=O)O)[C@H]3CO2)o1

conformer	shape	energy above the lowest (eV)
1	C1-C2-N4-C5 178°; C2-N4-C5-C6 0°; C7-C8-C9-C10 118°; C8-C9-C10-C11 -60°; C14-C15-C16-O17 -3°; C9 on C10 equatorial; N13 on C12 equatorial; C15 on C19 equatorial	0.000
2	C1-C2-N4-C5 -179°; C2-N4-C5-C6 0°; C7-C8-C9-C10 -34°; C8-C9-C10-C11 -170°; C14-C15-C16-O17 -20°; C9 on C10 equatorial; N13 on C12 equatorial; C15 on C19 equatorial	0.023
3	C1-C2-N4-C5 -6°; C2-N4-C5-C6 107°; C7-C8-C9-C10 120°; C8-C9-C10-C11 -59°; C14-C15-C16-O17 -4°; C9 on C10 equatorial; N13 on C12 equatorial; C15 on C19 equatorial	0.031
4	C1-C2-N4-C5 180°; C2-N4-C5-C6 1°; C7-C8-C9-C10 -37°; C8-C9-C10-C11 -67°; C14-C15-C16-O17 -83°; C9 on C10 equatorial; N13 on C12 equatorial; C15 on C19 equatorial	0.045
5	C1-C2-N4-C5 -177°; C2-N4-C5-C6 -1°; C7-C8-C9-C10 91°; C8-C9-C10-C11 -174°; C14-C15-C16-O17 124°; C9 on C10 equatorial; N13 on C12 equatorial; C15 on C19 equatorial	0.059

### CC(=O)Nc1ccc(CCC[C@@H]2SCC[C@@H]3CCCC[C@H]32)nc1

conformer	shape	energy above the lowest (eV)
1	C1-C2-N4-C5 -180°; C2-N4-C5-C6 0°; C7-C8-C9-C10 111°; C8-C9-C10-C11 -65°; C9-C10-C11-C12 178°	0.000
2	C1-C2-N4-C5 -179°; C2-N4-C5-C6 -1°; C7-C8-C9-C10 112°; C8-C9-C10-C11 -64°; C9-C10-C11-C12 179°	0.000
3	C1-C2-N4-C5 -179°; C2-N4-C5-C6 2°; C7-C8-C9-C10 -93°; C8-C9-C10-C11 -177°; C9-C10-C11-C12 -57°	0.020
4	C1-C2-N4-C5 180°; C2-N4-C5-C6 174°; C7-C8-C9-C10 78°; C8-C9-C10-C11 53°; C9-C10-C11-C12 59°	0.131
5	C1-C2-N4-C5 176°; C2-N4-C5-C6 -169°; C7-C8-C9-C10 119°; C8-C9-C10-C11 -66°; C9-C10-C11-C12 -76°	0.156